**Computed bonds broken and formed (isolated molecules, 298.15 K, bond dissociation enthalpies in kJ/mol, machine-learned potential, ±2 kJ/mol)**

C=C(C)C=NCOC(C)=O + OO → C=C(C)O + CC(=O)OCN=CO
Broken: C-C in C=C(C)C=NCOC(C)=O 436.3, O-O in OO 209.5
Formed: C-O in C=C(C)O 458.8, C-O in CC(=O)OCN=CO 457.1
ΔH = 645.8 - 915.9 = -270.1 kJ/mol